**Proton affinities (calculated, isolated molecules, 298.15 K, ±0.4 kcal/mol)**

**CC(N)CCC#N**

ion formed       atom  proton affinity (kcal/mol)
CC([NH3+])CCC#N  N     220.2
CC(N)CCC#[NH+]   N     196.0

**CC(N)CCO**

ion formed     atom  proton affinity (kcal/mol)
CC([NH3+])CCO  N     229.1

**CC(N)CCl**

ion formed     atom  proton affinity (kcal/mol)
CC([NH3+])CCl  N     216.8

**CC(N)N(C)C**

ion formed       atom  proton affinity (kcal/mol)
CC(N)[NH+](C)C   N     233.2
CC([NH3+])N(C)C  N     222.9

**CC(N)OC(F)(F)F**

ion formed           atom  proton affinity (kcal/mol)
CC([NH3+])OC(F)(F)F  N     204.2

**CC(N)S**

ion formed   atom  proton affinity (kcal/mol)
CC([NH3+])S  N     213.4

**CC(N)[N+](=O)[O-]**

ion formed              atom  proton affinity (kcal/mol)
CC([NH3+])[N+](=O)[O-]  N     198.2

**CC(N)[SiH3]**

ion formed        atom  proton affinity (kcal/mol)
CC([NH3+])[SiH3]  N     218.3

**CC(N)[Si](C)(C)C**

ion formed             atom  proton affinity (kcal/mol)
CC([NH3+])[Si](C)(C)C  N     225.5

**CC(N)c1cccs1**

ion formed         atom  proton affinity (kcal/mol)
CC([NH3+])c1cccs1  N     220.8

**CC(N)c1ccncc1**

ion formed          atom  proton affinity (kcal/mol)
CC(N)c1cc[nH+]cc1   N     229.2
CC([NH3+])c1ccncc1  N     215.7

**CCC(N)C#N**

ion formed      atom  proton affinity (kcal/mol)
CCC([NH3+])C#N  N     202.9
CCC(N)C#[NH+]   N     190.8